**Geometry and vibrations of CS[C@@H](NO)C(=O)O, C3H7NO3S, calculated (gas phase, Å, at the energy minimum)**

Harmonic vibrations (cm^-1): 59, 74, 120, 147, 156, 212, 251, 273, 336, 414, 494, 576, 668, 705, 743, 842, 884, 940, 982, 997, 1054, 1158, 1173, 1240, 1298, 1354, 1367, 1417, 1474, 1496, 1497, 1821, 3053, 3108, 3146, 3160, 3469, 3767, 3835
Zero-point energy: 3.085 eV
Entropy at 298.15 K (vibrations below 60 cm^-1 counted as 60): 406.6 J/(mol K)
Rotational constants (GHz): 2.159, 1.349, 1.004

15
CS[C@@H](NO)C(=O)O
C -0.9505 1.9927 1.1370
S -1.0920 1.1560 -0.4523
C 0.1657 -0.1130 -0.1898
N -0.3471 -1.1049 0.7342
O 0.6851 -2.1035 0.8615
C 0.4817 -0.7038 -1.5528
O -0.1818 -1.5553 -2.0792
O 1.5708 -0.1498 -2.1052
H -1.7154 2.7649 1.1509
H 0.0279 2.4561 1.2398
H -1.1279 1.2898 1.9453
H 1.0614 0.3388 0.2309
H -1.0952 -1.5948 0.2490
H 0.8436 -2.1203 1.8077
H 1.6738 -0.5528 -2.9769